# Isomers, calculated (isolated molecules, 298.15 K)

## C9H10ClNO (±0.2 kcal/mol)

| isomer | relative enthalpy (kcal/mol) |
| --- | --- |
| N/C=C\OCc1ccc(Cl)cc1 | 0.0 |
| N/C=C/OCc1ccc(Cl)cc1 | 3.6 |

## C16H23NO (±0.3 kcal/mol)

| isomer | relative enthalpy (kcal/mol) |
| --- | --- |
| CC(=O)N[C@@H]1CC[C@@H](C)C[C@H]1Cc1ccccc1 | 0.0 |
| CC(=O)N[C@@H]1CC[C@H](C)C[C@@H]1Cc1ccccc1 | 1.2 |
| CC(=O)N[C@@H]1CC[C@@H](C)C[C@@H]1Cc1ccccc1 | 1.6 |
| CC(=O)N[C@@H]1CC[C@H](C)C[C@H]1Cc1ccccc1 | 1.9 |

## C13H23N (±0.6 kcal/mol)

| isomer | relative enthalpy (kcal/mol) |
| --- | --- |
| C1CC[C@@H]2C[C@@H]3CCC[C@H]3C[C@H]2NC1 | 0.0 |
| C1C[C@@H]2CCC[C@@H]3CCN[C@H]3C[C@H]2C1 | 4.3 |
| C1CCC[C@@H]2N[C@@H]3CCC[C@@H]3[C@@H]2CC1 | 6.4 |
| CC(C)(C)[C@@H]1C[C@@H]2CC[C@H]3CCN[C@]321 | 13.7 |
| C=C[C@@H]1CCC[C@@H]2CCCC[C@H]2CN1 | 17.6 |

## C5H9BrO2 (±0.4 kcal/mol)

| isomer | relative enthalpy (kcal/mol) |
| --- | --- |
| O[C@@H]1CCC[C@@H](Br)O1 | 0.0 |
| O=CC[C@@H](Br)CCO | 11.1 |
| C=CCOCOCBr | 35.5 |